**Bond lengths and angles (computed, isolated molecules, atoms numbered as in the SMILES, hydrogens last)**

**C#C/N=C/C=C\CCO**

bond: length (Å)
- C1#C2: 1.208
- C2-N3: 1.346
- N3=C4: 1.290
- C4-C5: 1.454
- C5=C6: 1.344
- C6-C7: 1.493
- C7-C8: 1.530
- C8-O9: 1.409

angle: value (degrees)
- C1-C2-N3: 175.0
- C2-N3-C4: 118.3
- N3-C4-C5: 123.5
- C4-C5-C6: 127.0
- C5-C6-C7: 127.4
- C6-C7-C8: 112.5
- C7-C8-O9: 112.9

**C#C/N=C/C=C\COC**

bond: length (Å)
- C1#C2: 1.209
- C2-N3: 1.344
- N3=C4: 1.290
- C4-C5: 1.451
- C5=C6: 1.342
- C6-C7: 1.491
- C7-O8: 1.403
- O8-C9: 1.411

angle: value (degrees)
- C1-C2-N3: 174.7
- C2-N3-C4: 118.2
- N3-C4-C5: 118.0
- C4-C5-C6: 127.7
- C5-C6-C7: 130.8
- C6-C7-O8: 113.3
- C7-O8-C9: 111.2

**C#C/N=C\C=C\COC**

bond: length (Å)
- C1#C2: 1.209
- C2-N3: 1.344
- N3=C4: 1.288
- C4-C5: 1.450
- C5=C6: 1.339
- C6-C7: 1.488
- C7-O8: 1.401
- O8-C9: 1.410

angle: value (degrees)
- C1-C2-N3: 174.1
- C2-N3-C4: 119.7
- N3-C4-C5: 127.0
- C4-C5-C6: 120.3
- C5-C6-C7: 124.8
- C6-C7-O8: 110.5
- C7-O8-C9: 111.5

**C#C/N=C/C=C\Cl**

bond: length (Å)
- C1#C2: 1.208
- C2-N3: 1.343
- N3=C4: 1.288
- C4-C5: 1.445
- C5=C6: 1.338
- C6-Cl7: 1.720

angle: value (degrees)
- C1-C2-N3: 174.9
- C2-N3-C4: 118.4
- N3-C4-C5: 119.1
- C4-C5-C6: 125.0
- C5-C6-Cl7: 124.1